**Weakest bonds, computed (isolated molecules, 298.15 K, from a machine-learned potential, ±0.5 kcal/mol)**

molecule: weakest bond | bond dissociation enthalpy (kcal/mol)
C=CCC(=O)OO: O-O | 46.1
CC(C)(C)CO[N+](=O)[O-]: N-O | 40.9
OOCCC1CO1: O-O | 46.2
O=C(COc1ccccc1)OO: O-O | 45.9